Computed positions (Å) and forces (meV/Å, ±9), one bond to hydrogen stretched or pressed. Atoms in the order of the SMILES, hydrogens last

| molecule | bond | relaxed length (Å) | length (Å) | force on H, away from its neighbour (meV/Å) | energy above the relaxed shape (meV) |
| --- | --- | --- | --- | --- | --- |
| CS(=O)(=O)/C=N/OC(=O)CCF | C1–H15 | 1.086 | 1.302 | -4132 | 547 |

# CS(=O)(=O)/C=N/OC(=O)CCF

atom x y z Fx Fy Fz
C1 -0.308 -3.361 0.952 3521 868 -416
S2 -1.129 -3.168 -0.590 204 26 -85
O3 -2.531 -3.397 -0.415 34 -7 44
O4 -0.406 -3.869 -1.606 -59 5 7
C5 -0.949 -1.444 -0.958 10 29 13
N6 -0.368 -0.711 -0.103 -15 1 -12
O7 -0.331 0.616 -0.564 -5 0 -8
C8 0.328 1.445 0.317 2 2 16
O9 0.848 1.086 1.326 -6 9 -19
C10 0.242 2.862 -0.191 6 -19 19
C11 1.447 3.665 0.231 -1 10 24
F12 2.554 3.214 -0.469 9 -10 -8
H13 -0.419 -4.417 1.190 157 2 -12
H14 -0.792 -2.740 1.698 142 79 19
H15 0.947 -3.045 0.812 -3985 -999 443
H16 -1.356 -1.114 -1.910 -5 -4 4
H17 -0.659 3.302 0.241 5 2 -3
H18 0.131 2.871 -1.272 -4 -5 -7
H19 1.311 4.718 -0.005 -3 10 -5
H20 1.649 3.540 1.292 -5 2 -13